Bond lengths and angles, calculated (gas phase, atoms numbered as in the SMILES, hydrogens last)

**C=CS(=O)(=O)CCSC**

bond	length (Å)
C1=C2	1.329
C2-S3	1.758
S3=O4	1.433
S3=O5	1.435
S3-C6	1.778
C6-C7	1.519
C7-S8	1.804
S8-C9	1.801
C1-H10	1.080
C1-H11	1.081
C2-H12	1.081
C6-H13	1.089
C6-H14	1.091
C7-H15	1.089
C7-H16	1.090
C9-H17	1.087
C9-H18	1.087
C9-H19	1.088

angle	value (degrees)
C1-C2-S3	120.2
C2-S3-O4	107.4
C2-S3-O5	108.4
C2-S3-C6	103.6
O4-S3-O5	120.7
O4-S3-C6	107.6
O5-S3-C6	107.9
S3-C6-C7	113.0
C6-C7-S8	112.7
C7-S8-C9	99.7

**CO[C@@H]1C[C@@H]1C#C[C@@H]1C[C@@H]2C[C@@H](F)[C@H]([N+](=O)[O-])C[C@@H]21**

bond	length (Å)
C1-O2	1.418
O2-C3	1.381
C3-C4	1.479
C4-C5	1.524
C5-C6	1.436
C6#C7	1.209
C7-C8	1.452
C8-C9	1.553
C9-C10	1.544
C10-C11	1.519
C11-C12	1.514
C12-F13	1.389
C12-C14	1.511
C14-N15	1.501
N15=O16	1.219
N15-O17	1.222
C14-C18	1.522
C18-C19	1.525
C5-C3	1.522
C19-C8	1.560
C19-C10	1.550
C1-H20	1.093
C1-H21	1.093
C1-H22	1.086
C3-H23	1.086
C4-H24	1.079
C4-H25	1.079
C5-H26	1.081
C8-H27	1.090
C9-H28	1.089
C9-H29	1.087
C10-H30	1.090
C11-H31	1.091
C11-H32	1.093
C12-H33	1.090
C14-H34	1.088
C18-H35	1.090
C18-H36	1.092
C19-H37	1.089

angle	value (degrees)
C1-O2-C3	111.2
O2-C3-C4	116.8
O2-C3-C5	119.1
C4-C3-C5	61.0
C3-C4-C5	60.9
C4-C5-C6	118.4
C4-C5-C3	58.1
C6-C5-C3	119.3
C5-C6-C7	179.2
C6-C7-C8	177.0
C7-C8-C9	118.6
C7-C8-C19	119.5
C9-C8-C19	87.8
C8-C9-C10	87.8

**CO[C@@H]1C[C@@H]1C#C[C@H]1C[C@@H]2C[C@@H](F)[C@@H]([N+](=O)[O-])C[C@@H]21**

bond	length (Å)
C1-O2	1.417
O2-C3	1.382
C3-C4	1.480
C4-C5	1.523
C5-C6	1.436
C6#C7	1.209
C7-C8	1.451
C8-C9	1.554
C9-C10	1.546
C10-C11	1.529
C11-C12	1.513
C12-F13	1.392
C12-C14	1.519
C14-N15	1.511
N15=O16	1.223
N15-O17	1.217
C14-C18	1.514
C18-C19	1.518
C5-C3	1.521
C19-C8	1.554
C19-C10	1.549
C1-H20	1.086
C1-H21	1.091
C1-H22	1.093
C3-H23	1.086
C4-H24	1.079
C4-H25	1.079
C5-H26	1.081
C8-H27	1.092
C9-H28	1.089
C9-H29	1.088
C10-H30	1.087
C11-H31	1.093
C11-H32	1.090
C12-H33	1.088
C14-H34	1.090
C18-H35	1.088
C18-H36	1.090
C19-H37	1.090

angle	value (degrees)
C1-O2-C3	111.3
O2-C3-C4	116.6
O2-C3-C5	119.0
C4-C3-C5	61.0
C3-C4-C5	60.9
C4-C5-C6	118.9
C4-C5-C3	58.2
C6-C5-C3	119.1
C5-C6-C7	178.8
C6-C7-C8	177.5
C7-C8-C9	119.0
C7-C8-C19	118.5
C9-C8-C19	87.1
C8-C9-C10	88.3

**CS[C@@H](O)C[C@@]1(NC(C)=O)CCC[C@@H](O[C@H](C)F)S1**

bond	length (Å)
C1-S2	1.800
S2-C3	1.817
C3-O4	1.410
C3-C5	1.526
C5-C6	1.538
C6-N7	1.469
N7-C8	1.360
C8-C9	1.510
C8=O10	1.220
C6-C11	1.526
C11-C12	1.528
C12-C13	1.536
C13-C14	1.514
C14-O15	1.416
O15-C16	1.381
C16-C17	1.498
C16-F18	1.393
C14-S19	1.826
S19-C6	1.836
C1-H20	1.086
C1-H21	1.088
C1-H22	1.087
C3-H23	1.089
O4-H24	0.962
C5-H25	1.090
C5-H26	1.095
N7-H27	1.004
C9-H28	1.088
C9-H29	1.087
C9-H30	1.088
C11-H31	1.089
C11-H32	1.087
C12-H33	1.089
C12-H34	1.090
C13-H35	1.090
C13-H36	1.090
C14-H37	1.091
C16-H38	1.092
C17-H39	1.087
C17-H40	1.088
C17-H41	1.088

angle	value (degrees)
C1-S2-C3	98.4
S2-C3-O4	112.3
S2-C3-C5	106.2
O4-C3-C5	115.2
C3-C5-C6	116.4
C5-C6-N7	108.5
C5-C6-C11	112.7
C5-C6-S19	107.8
N7-C6-C11	111.4
N7-C6-S19	105.4
C11-C6-S19	110.6
C6-N7-C8	124.4
N7-C8-C9	115.2
N7-C8-O10	123.1